## Conformers of CC(=O)OCSSCOC(C)=O (computed, isolated molecules, atoms numbered as in the SMILES, hydrogens last, ±0.004 eV)

conformer: shape, relative energy (eV)
1: C1-C2-O4-C5 175°; C2-O4-C5-S6 -104°; O4-C5-S6-S7 58°; C5-S6-S7-C8 72°; S6-S7-C8-O9 58°, 0.000
2: C1-C2-O4-C5 176°; C2-O4-C5-S6 -80°; O4-C5-S6-S7 -79°; C5-S6-S7-C8 85°; S6-S7-C8-O9 75°, 0.011
3: C1-C2-O4-C5 178°; C2-O4-C5-S6 -84°; O4-C5-S6-S7 123°; C5-S6-S7-C8 -93°; S6-S7-C8-O9 -75°, 0.033
4: C1-C2-O4-C5 178°; C2-O4-C5-S6 -76°; O4-C5-S6-S7 -81°; C5-S6-S7-C8 -87°; S6-S7-C8-O9 72°, 0.051
5: C1-C2-O4-C5 -176°; C2-O4-C5-S6 167°; O4-C5-S6-S7 -73°; C5-S6-S7-C8 87°; S6-S7-C8-O9 -169°, 0.074